**Computed reaction enthalpies from bond strengths (isolated molecules, 298.15 K, bond dissociation enthalpies in kcal/mol, ±0.5 kcal/mol)**

C=CC(C#N)OC(C)=N + Cl (hydrogen chloride) → CC(=N)Cl + C=CC(O)C#N
Broken: C-O in C=CC(C#N)OC(C)=N 99.6, Cl-H in Cl (hydrogen chloride) 103.0
Formed: C-Cl in CC(=N)Cl 86.7, O-H in C=CC(O)C#N 108.2
ΔH = 202.6 - 194.9 = 7.7 kcal/mol